Computed positions (Å), relaxed molecules. Atoms in the order of the SMILES, hydrogens last

{"atoms": ["C", "C", "Cl", "C", "C", "O", "H", "H", "H", "H", "H", "H", "H", "H", "H"],
 "positions": [[-1.051, 1.762, 0.593], [-0.5, 0.646, -0.264], [0.241, 1.361, -1.746], [0.534, -0.193, 0.466], [0.999, -1.401, -0.313], [-0.137, -2.231, -0.531], [-1.77, 2.36, 0.038], [-0.25, 2.415, 0.937], [-1.551, 1.336, 1.465], [-1.297, 0.007, -0.633], [0.081, -0.533, 1.4], [1.393, 0.431, 0.719], [1.76, -1.935, 0.26], [1.435, -1.087, -1.264], [0.11, -2.937, -1.128]]}

Bonds of each atom but hydrogen, with their lengths:
C1: C2 1.511, H7 1.087, H8 1.089, H9 1.092
C2: C1 1.511, Cl3 1.805, C4 1.519, H10 1.086
Cl3: C2 1.805
C4: C2 1.519, C5 1.511, H11 1.092, H12 1.091
C5: C4 1.511, O6 1.424, H13 1.092, H14 1.092
O6: C5 1.424, H15 0.957

C2 [C@@H]: H10, Cl3, C4 clockwise seen from C1

SMILES: C[C@@H](Cl)CCO

---

{"atoms": ["C", "C", "C", "C", "C", "C", "N", "C", "C", "N", "N", "H", "H", "H", "H", "H", "H", "H", "H", "H", "H", "H"],
 "positions": [[-3.374, 2.261, -1.34], [-2.543, 1.588, -1.893], [-1.518, 0.783, -2.558], [-0.615, 0.074, -1.594], [-0.063, 0.57, -0.392], [0.72, -0.466, 0.081], [1.548, -0.558, 1.192], [1.502, -1.829, 1.896], [1.435, 0.582, 2.082], [0.59, -1.476, -0.813], [-0.228, -1.163, -1.851], [-4.114, 2.849, -0.856], [-0.926, 1.438, -3.203], [-1.986, 0.039, -3.2], [-0.238, 1.526, 0.063], [2.243, -1.81, 2.693], [1.761, -2.649, 1.231], [0.516, -2.029, 2.333], [2.183, 0.488, 2.865], [1.631, 1.496, 1.525], [0.443, 0.657, 2.543], [1.036, -2.372, -0.801]]}

Bonds of each atom but hydrogen, with their lengths:
C1: C2 1.204, H12 1.062
C2: C1 1.204, C3 1.463
C3: C2 1.463, C4 1.499, H13 1.093, H14 1.088
C4: C3 1.499, C5 1.413, N11 1.321
C5: C4 1.413, C6 1.382, H15 1.073
C6: C5 1.382, N7 1.389, N10 1.355
N7: C6 1.389, C8 1.454, C9 1.451
C8: N7 1.454, H16 1.088, H17 1.087, H18 1.097
C9: N7 1.451, H19 1.087, H20 1.088, H21 1.096
N10: C6 1.355, N11 1.358, H22 1.001
N11: C4 1.321, N10 1.358

Triple bond: C1#C2
Aromatic bonds: C4:C5, C4:N11, C5:C6, C6:N10, N10:N11

SMILES: C#CCc1cc(N(C)C)[nH]n1

---

{"atoms": ["C", "C", "C", "S", "C", "C", "C", "C", "C", "P", "C", "C", "H", "H", "H", "H", "H", "H", "H", "H", "H", "H", "H", "H", "H", "H", "H"],
 "positions": [[0.964, 2.912, -1.433], [0.82, 1.591, -1.553], [0.991, 0.631, -0.426], [-0.52, -0.353, -0.172], [-1.606, 0.911, 0.334], [-2.866, 0.679, 0.743], [-3.432, -0.623, 0.805], [-3.891, -1.741, 0.84], [-4.44, -3.092, 0.872], [2.363, -0.58, -0.793], [3.764, 0.604, -0.728], [2.541, -1.325, 0.875], [0.833, 3.569, -2.28], [1.221, 3.365, -0.484], [0.556, 1.153, -2.51], [1.223, 1.162, 0.502], [-1.221, 1.92, 0.28], [-3.481, 1.52, 1.03], [-3.659, -3.817, 1.094], [-5.211, -3.178, 1.635], [-4.881, -3.351, -0.089], [3.735, 1.262, -1.595], [3.748, 1.209, 0.18], [4.696, 0.039, -0.761], [1.692, -1.971, 1.087], [3.446, -1.932, 0.89], [2.613, -0.563, 1.654]]}

Bonds of each atom but hydrogen, with their lengths:
C1: C2 1.334, H13 1.080, H14 1.083
C2: C1 1.334, C3 1.490, H15 1.085
C3: C2 1.490, S4 1.821, P10 1.866, H16 1.094
S4: C3 1.821, C5 1.742
C5: S4 1.742, C6 1.345, H17 1.081
C6: C5 1.345, C7 1.421, H18 1.081
C7: C6 1.421, C8 1.209
C8: C7 1.209, C9 1.459
C9: C8 1.459, H19 1.089, H20 1.088, H21 1.089
P10: C3 1.866, C11 1.835, C12 1.835
C11: P10 1.835, H22 1.089, H23 1.091, H24 1.090
C12: P10 1.835, H25 1.088, H26 1.090, H27 1.092

Double bonds: C1=C2, C5=C6
Triple bond: C7#C8

C3 [C@@H]: H16, S4, P10 clockwise seen from C2
C5=C6 Z: S4 and C7 on the same side

SMILES: C=C[C@@H](S/C=C\C#CC)P(C)C

---

{"atoms": ["C", "N", "C", "C", "C", "C", "C", "H", "H", "H", "H", "H", "H", "H", "H", "H"],
 "positions": [[-0.887, -0.2, -1.921], [-0.522, -0.089, -0.528], [-0.431, 1.179, 0.007], [0.141, 1.409, 1.209], [0.628, 0.269, 1.96], [0.755, -0.923, 1.356], [0.511, -1.027, -0.122], [-0.027, -0.039, -2.583], [-1.657, 0.53, -2.16], [-1.285, -1.195, -2.115], [-0.922, 1.962, -0.555], [0.131, 2.401, 1.63], [0.847, 0.379, 3.013], [1.089, -1.799, 1.893], [1.445, -0.829, -0.684], [0.184, -2.03, -0.397]]}

Bonds of each atom but hydrogen, with their lengths:
C1: N2 1.444, H8 1.097, H9 1.088, H10 1.089
N2: C1 1.444, C3 1.379, C7 1.453
C3: N2 1.379, C4 1.351, H11 1.082
C4: C3 1.351, C5 1.449, H12 1.078
C5: C4 1.449, C6 1.342, H13 1.081
C6: C5 1.342, C7 1.502, H14 1.080
C7: N2 1.453, C6 1.502, H15 1.108, H16 1.090

Double bonds: C3=C4, C5=C6

SMILES: CN1C=CC=CC1